Calculated positions (Å), a relaxed molecule. Atoms in the order of the SMILES, hydrogens last

Positions:
C1 0.056 1.163 -2.957
S2 1.207 0.936 -1.601
C3 0.168 0.375 -0.304
C4 -1.155 0.147 -0.399
Si5 -2.224 -0.350 1.032
C6 0.936 0.221 0.968
C7 0.921 -1.084 1.715
C8 2.170 -0.638 1.011
H9 -0.700 1.905 -2.709
H10 -0.419 0.222 -3.227
H11 0.647 1.519 -3.798
H12 -1.644 0.308 -1.354
H13 -3.617 0.018 0.708
H14 -1.830 0.342 2.276
H15 -2.190 -1.806 1.284
H16 0.968 1.118 1.573
H17 0.373 -1.902 1.273
H18 0.893 -1.044 2.793
H19 3.001 -0.292 1.608
H20 2.440 -1.158 0.105

Bonds of each atom but hydrogen, with their lengths:
C1: S2 1.793, H9 1.088, H10 1.088, H11 1.088
S2: C1 1.793, C3 1.754
C3: S2 1.754, C4 1.346, C6 1.494
C4: C3 1.346, Si5 1.854, H12 1.085
Si5: C4 1.854, H13 1.477, H14 1.477, H15 1.478
C6: C3 1.494, C7 1.504, C8 1.504, H16 1.082
C7: C6 1.504, C8 1.502, H17 1.079, H18 1.079
C8: C6 1.504, C7 1.502, H19 1.080, H20 1.079

Double bond: C3=C4

SMILES: CS/C(=C/[SiH3])C1CC1